Enthalpies of isomers (computed, isolated molecules, 298.15 K):

C16H17N3O2S2 (±1.4 kJ/mol):

isomer	enthalpy above the lowest of these (kJ/mol)
COC(=O)[C@H]1[C@H](CCCc2ccc3nsnc3c2)CS[C@@H]1C#N	0.0
COC(=O)[C@H]1[C@@H](CCCc2ccc3nsnc3c2)CS[C@@H]1C#N	0.7
COC(=O)[C@H]1[C@H](CCCc2ccc3nsnc3c2)CS[C@H]1C#N	5.5
COC(=O)[C@H]1[C@@H](CCCc2ccc3nsnc3c2)CS[C@H]1C#N	9.1

C9H12BNO2 (±1 kJ/mol):

isomer	enthalpy above the lowest of these (kJ/mol)
Nc1ccc(/C=C/CB(O)O)cc1	0.0
Nc1ccc(/C=C\CB(O)O)cc1	5.5

C11H14N5O2PS2 (±1.3 kJ/mol):

isomer	enthalpy above the lowest of these (kJ/mol)
CP(C)c1nncnc1Sc1sc(CCO)nc1/C=N/O	0.0
CP(C)c1nncnc1Sc1sc(CCO)nc1/C=N\O	13.1

C14H16N2O (±3 kJ/mol):

isomer	enthalpy above the lowest of these (kJ/mol)
CC(C)(C)Cc1cc2ncncc2cc1C=O	0.0
c1cc2nccc(COC3CCCC3)c2cn1	55.5

C8H12O4S (±2 kJ/mol):

isomer	enthalpy above the lowest of these (kJ/mol)
C=C[C@H](OC(=O)CC(C)=O)[S@@](C)=O	0.0
C=C[C@H](OC/C=C\[S@](C)=O)C(=O)O	81.6
C=C[C@H](OC/C=C/C=O)S(C)(=O)=O	105.6
C=C[C@H](OC(=O)C[C@@H]1CO1)[S@@](C)=O	122.5
C=C[C@H](C=O)OC/C=C/S(C)(=O)=O	127.1

C14H24F3N2PS (±1.3 kJ/mol):

isomer	enthalpy above the lowest of these (kJ/mol)
CC[C@H](C)[C@@H](C(F)F)N(C)c1c[nH]c(SCF)c1P(C)C	0.0
CC[C@H](C)[C@H](C(F)F)N(C)c1c[nH]c(SCF)c1P(C)C	17.6

C20H27NO3 (±1.4 kJ/mol):

isomer	enthalpy above the lowest of these (kJ/mol)
CO[C@H]1CC[C@@H]2CC[C@]2([C@@H](O)[C@H]2c3ccncc3CC[C@@H]2C=O)C1	0.0
CO[C@H]1CC[C@@H]2CC[C@]2([C@H](O)[C@@H]2c3ccncc3CC[C@@H]2C=O)C1	9.3
CO[C@H]1CC[C@H]2CC[C@@]2([C@H](O)[C@H]2c3ccncc3CC[C@H]2C=O)C1	15.3
CO[C@H]1CC[C@H]2CC[C@]2([C@@H](O)[C@@H]2c3ccncc3CC[C@@H]2C=O)C1	62.8

C12H16FNO (±3 kJ/mol):

isomer	enthalpy above the lowest of these (kJ/mol)
NC(=O)CC[C@H](F)CCc1ccccc1	0.0
CO/C(CCF)=N/CCc1ccccc1	128.7
CC(C)(C)/C(Cc1ccc(F)cc1)=N/O	200.2
COc1ccc(CN(C)/C=C/CF)cc1	211.9